# Electron affinities of radicals, computed (isolated molecules, 298.15 K, machine-learned potential, ±0.5 kcal/mol)

radical	anion	electron affinity (kcal/mol)
O=Cc1cc(Br)ccc1[S]	O=Cc1cc(Br)ccc1[S-]	71.3